# Computed isomers (isolated molecules, 298.15 K)

## C6H12N2O (±0.19 kcal/mol)

{"isomer": "C=C[C@@H](N)N/C=C/CO", "relative_enthalpy_kcal_per_mol": 0.0}
{"isomer": "C=C[C@@H](N)N/C=C\\CO", "relative_enthalpy_kcal_per_mol": 0.9}

## C8H12O3S (±0.5 kcal/mol)

{"isomer": "C=CCCOC(=S)COC(C)=O", "relative_enthalpy_kcal_per_mol": 0.0}
{"isomer": "C=C(C)CC(=S)OCC(=O)OC", "relative_enthalpy_kcal_per_mol": 0.7}
{"isomer": "CC(=O)OCOC(=S)CC1CC1", "relative_enthalpy_kcal_per_mol": 4.1}
{"isomer": "COC(=O)CC(=S)OCC1CC1", "relative_enthalpy_kcal_per_mol": 8.6}
{"isomer": "CC#C[C@@H](CC=O)CS(C)(=O)=O", "relative_enthalpy_kcal_per_mol": 30.3}
{"isomer": "C#CCC[C@@H](CC=O)S(C)(=O)=O", "relative_enthalpy_kcal_per_mol": 32.8}

## C13H13NO2 (±0.3 kcal/mol)

{"isomer": "C[C@H]1C=C[C@@H](c2ccc([N+](=O)[O-])cc2)C=C1", "relative_enthalpy_kcal_per_mol": 0.0}
{"isomer": "C[C@H]1C=C[C@H](c2ccc([N+](=O)[O-])cc2)C=C1", "relative_enthalpy_kcal_per_mol": 0.0}

## C6H13NO3 (±0.5 kcal/mol)

{"isomer": "CC(C)CNC(=O)OCO", "relative_enthalpy_kcal_per_mol": 0.0}
{"isomer": "CCCOC(=O)NCCO", "relative_enthalpy_kcal_per_mol": 7.5}
{"isomer": "CCCNC(=O)OCCO", "relative_enthalpy_kcal_per_mol": 7.5}
{"isomer": "CC(C)N[C@@H](CO)C(=O)O", "relative_enthalpy_kcal_per_mol": 9.4}
{"isomer": "CC(=O)CC[C@@](N)(O)CO", "relative_enthalpy_kcal_per_mol": 14.2}
{"isomer": "CC(=O)OC[C@@H](O)N(C)C", "relative_enthalpy_kcal_per_mol": 22.0}
{"isomer": "CC(=O)OCOCN(C)C", "relative_enthalpy_kcal_per_mol": 29.8}
{"isomer": "N=C(CCO)OCCCO", "relative_enthalpy_kcal_per_mol": 30.1}
{"isomer": "COCC(=O)N(C)CCO", "relative_enthalpy_kcal_per_mol": 33.9}
{"isomer": "CN(C)C[C@@H](O)[C@@H](O)C=O", "relative_enthalpy_kcal_per_mol": 38.3}
{"isomer": "C[N+](C)([O-])CCCC(=O)O", "relative_enthalpy_kcal_per_mol": 53.9}
{"isomer": "COCC[C@@](N)(O)[C@H]1CO1", "relative_enthalpy_kcal_per_mol": 55.2}

## C5H8N4 (±0.4 kcal/mol)

{"isomer": "CCc1ncnc(N)n1", "relative_enthalpy_kcal_per_mol": 0.0}
{"isomer": "C=C(C)c1n[nH]c(N)n1", "relative_enthalpy_kcal_per_mol": 24.9}
{"isomer": "C1CNc2n[nH]nc2C1", "relative_enthalpy_kcal_per_mol": 36.5}
{"isomer": "CNc1ccc(N)nn1", "relative_enthalpy_kcal_per_mol": 37.0}
{"isomer": "CN(C)c1nccnn1", "relative_enthalpy_kcal_per_mol": 48.9}
{"isomer": "Cc1nnncc1CN", "relative_enthalpy_kcal_per_mol": 61.4}

## C18H19F3N2O (±0.3 kcal/mol)

{"isomer": "O=C(c1cccc2c[nH]nc12)[C@@]12CCC[C@H](C(F)(F)F)[C@@H]1CCC2", "relative_enthalpy_kcal_per_mol": 0.0}
{"isomer": "O=C(c1cccc2c[nH]nc12)[C@]12CCC[C@@H](C(F)(F)F)[C@@H]1CCC2", "relative_enthalpy_kcal_per_mol": 0.7}
{"isomer": "O=C(c1cccc2c[nH]nc12)[C@@]12CCC[C@@H](C(F)(F)F)[C@@H]1CCC2", "relative_enthalpy_kcal_per_mol": 1.2}
{"isomer": "O=C(c1cccc2c[nH]nc12)[C@@]12CCC[C@@H](C(F)(F)F)[C@H]1CCC2", "relative_enthalpy_kcal_per_mol": 6.9}